**Electron affinities of radicals, calculated (gas phase, 298.15 K, from a machine-learned potential, ±0.5 kcal/mol)**

radical,anion,electron affinity (kcal/mol)
COCC([O])CC(F)(F)F,COCC([O-])CC(F)(F)F,57.2
COCC([O])CCO,COCC([O-])CCO,62.5
COCC(O)CC[O],COCC(O)CC[O-],59.3
COCC([O])CCc1ccccc1,COCC([O-])CCc1ccccc1,54.9
COCC([O])CN(C)C,COCC([O-])CN(C)C,49.2
COCC([O])COC,COCC([O-])COC,49.6
COCC([O])COC(C)=O,COCC([O-])COC(C)=O,52.5
[CH2]C(=O)OCC(O)COC,[CH2-]C(=O)OCC(O)COC,52.3